## Conformers, calculated (isolated molecules, atoms numbered as in the SMILES, hydrogens last, ±0.1 kcal/mol)

### O[C@H](/C=C/c1ccccc1)c1ccc(Cl)cc1

| conformer | shape | relative energy (kcal/mol) |
| --- | --- | --- |
| 1 | H18-O1-C2-C3 -50°; O1-C2-C3-C4 118°; C3-C4-C5-C6 171°; O1-C2-C11-C12 -171° | 0.00 |
| 2 | H18-O1-C2-C3 172°; O1-C2-C3-C4 -1°; C3-C4-C5-C6 14°; O1-C2-C11-C12 -123° | 0.54 |
| 3 | H18-O1-C2-C3 174°; O1-C2-C3-C4 123°; C3-C4-C5-C6 -13°; O1-C2-C11-C12 35° | 0.93 |

### O[C@H](/C=C\c1ccccc1)c1ccc(Cl)cc1

| conformer | shape | relative energy (kcal/mol) |
| --- | --- | --- |
| 1 | H18-O1-C2-C3 -62°; O1-C2-C3-C4 130°; C3-C4-C5-C6 -145°; O1-C2-C11-C12 -29° | 0.00 |
| 2 | H18-O1-C2-C3 172°; O1-C2-C3-C4 101°; C3-C4-C5-C6 142°; O1-C2-C11-C12 -141° | 0.31 |
| 3 | H18-O1-C2-C3 177°; O1-C2-C3-C4 140°; C3-C4-C5-C6 122°; O1-C2-C11-C12 33° | 0.99 |
| 4 | H18-O1-C2-C3 177°; O1-C2-C3-C4 146°; C3-C4-C5-C6 -60°; O1-C2-C11-C12 -149° | 1.06 |
| 5 | H18-O1-C2-C3 177°; O1-C2-C3-C4 159°; C3-C4-C5-C6 115°; O1-C2-C11-C12 -142° | 1.17 |

### CC(=O)N[C@H](C)OC[C@@H](CCl)[C@@H]1CCOC1

| conformer | shape | relative energy (kcal/mol) |
| --- | --- | --- |
| 1 | C1-C2-N4-C5 179°; C2-N4-C5-C6 -140°; N4-C5-O7-C8 -72°; C5-O7-C8-C9 179°; O7-C8-C9-C10 58° | 0.00 |
| 2 | C1-C2-N4-C5 -175°; C2-N4-C5-C6 -142°; N4-C5-O7-C8 -70°; C5-O7-C8-C9 -180°; O7-C8-C9-C10 60° | 0.02 |
| 3 | C1-C2-N4-C5 177°; C2-N4-C5-C6 -139°; N4-C5-O7-C8 -73°; C5-O7-C8-C9 174°; O7-C8-C9-C10 162° | 0.75 |
| 4 | C1-C2-N4-C5 -177°; C2-N4-C5-C6 -136°; N4-C5-O7-C8 -70°; C5-O7-C8-C9 138°; O7-C8-C9-C10 -78° | 0.91 |
| 5 | C1-C2-N4-C5 179°; C2-N4-C5-C6 -142°; N4-C5-O7-C8 -65°; C5-O7-C8-C9 -172°; O7-C8-C9-C10 73° | 1.65 |